Calculated bond dissociation enthalpies (isolated molecules, 298.15 K, from a machine-learned potential, ±0.02 eV):

CC1CC(O)CCC1=O

{"bond": "O-H", "radicals_formed": "CC1CC([O])CCC1=O + hydrogen atom ([H])", "bond_dissociation_enthalpy_ev": 4.610}
{"bond": "C-H", "radicals_formed": "[CH2]C1CC(O)CCC1=O + hydrogen atom ([H])", "bond_dissociation_enthalpy_ev": 4.424}
{"bond": "C-H", "radicals_formed": "CC1CC(O)[CH]CC1=O + hydrogen atom ([H])", "bond_dissociation_enthalpy_ev": 4.299}
{"bond": "C-H", "radicals_formed": "CC1[CH]C(O)CCC1=O + hydrogen atom ([H])", "bond_dissociation_enthalpy_ev": 4.298}
{"bond": "C-O", "radicals_formed": "CC1C[CH]CCC1=O + hydroxyl radical ([OH])", "bond_dissociation_enthalpy_ev": 4.158}
{"bond": "C-H", "radicals_formed": "CC1C[C](O)CCC1=O + hydrogen atom ([H])", "bond_dissociation_enthalpy_ev": 4.111}
{"bond": "C-H", "radicals_formed": "CC1CC(O)C[CH]C1=O + hydrogen atom ([H])", "bond_dissociation_enthalpy_ev": 3.996}
{"bond": "C-H", "radicals_formed": "C[C]1CC(O)CCC1=O + hydrogen atom ([H])", "bond_dissociation_enthalpy_ev": 3.812}
{"bond": "C-C", "radicals_formed": "methyl radical ([CH3]) + O=C1[CH]CC(O)CC1", "bond_dissociation_enthalpy_ev": 3.564}

CC1CCC(=O)C(C)C1

{"bond": "C-H", "radicals_formed": "[CH2]C1CCC(=O)C(C)C1 + hydrogen atom ([H])", "bond_dissociation_enthalpy_ev": 4.430}
{"bond": "C-H", "radicals_formed": "[CH2]C1CC(C)CCC1=O + hydrogen atom ([H])", "bond_dissociation_enthalpy_ev": 4.423}
{"bond": "C-H", "radicals_formed": "CC1[CH]C(C)C(=O)CC1 + hydrogen atom ([H])", "bond_dissociation_enthalpy_ev": 4.295}
{"bond": "C-H", "radicals_formed": "CC1[CH]CC(=O)C(C)C1 + hydrogen atom ([H])", "bond_dissociation_enthalpy_ev": 4.288}
{"bond": "C-H", "radicals_formed": "C[C]1CCC(=O)C(C)C1 + hydrogen atom ([H])", "bond_dissociation_enthalpy_ev": 4.229}
{"bond": "C-H", "radicals_formed": "CC1C[CH]C(=O)C(C)C1 + hydrogen atom ([H])", "bond_dissociation_enthalpy_ev": 3.983}
{"bond": "C-C", "radicals_formed": "methyl radical ([CH3]) + CC1C[CH]CCC1=O", "bond_dissociation_enthalpy_ev": 3.880}
{"bond": "C-H", "radicals_formed": "C[C]1CC(C)CCC1=O + hydrogen atom ([H])", "bond_dissociation_enthalpy_ev": 3.805}
{"bond": "C-C", "radicals_formed": "CC1C[CH]C(=O)CC1 + methyl radical ([CH3])", "bond_dissociation_enthalpy_ev": 3.536}

CC1CCC(=O)C(N)C1

{"bond": "C-H", "radicals_formed": "[CH2]C1CCC(=O)C(N)C1 + hydrogen atom ([H])", "bond_dissociation_enthalpy_ev": 4.435}
{"bond": "N-H", "radicals_formed": "CC1CCC(=O)C([NH])C1 + hydrogen atom ([H])", "bond_dissociation_enthalpy_ev": 4.365}
{"bond": "C-H", "radicals_formed": "CC1[CH]C(N)C(=O)CC1 + hydrogen atom ([H])", "bond_dissociation_enthalpy_ev": 4.331}
{"bond": "C-H", "radicals_formed": "CC1[CH]CC(=O)C(N)C1 + hydrogen atom ([H])", "bond_dissociation_enthalpy_ev": 4.295}
{"bond": "C-H", "radicals_formed": "C[C]1CCC(=O)C(N)C1 + hydrogen atom ([H])", "bond_dissociation_enthalpy_ev": 4.224}
{"bond": "C-H", "radicals_formed": "CC1C[CH]C(=O)C(N)C1 + hydrogen atom ([H])", "bond_dissociation_enthalpy_ev": 4.138}
{"bond": "C-C", "radicals_formed": "methyl radical ([CH3]) + NC1C[CH]CCC1=O", "bond_dissociation_enthalpy_ev": 3.875}
{"bond": "C-N", "radicals_formed": "CC1C[CH]C(=O)CC1 + amino radical ([NH2])", "bond_dissociation_enthalpy_ev": 3.429}
{"bond": "C-H", "radicals_formed": "CC1CCC(=O)[C](N)C1 + hydrogen atom ([H])", "bond_dissociation_enthalpy_ev": 3.239}

CC1CCC(=O)C(S)C1

{"bond": "C-H", "radicals_formed": "[CH2]C1CCC(=O)C(S)C1 + hydrogen atom ([H])", "bond_dissociation_enthalpy_ev": 4.432}
{"bond": "C-H", "radicals_formed": "CC1[CH]CC(=O)C(S)C1 + hydrogen atom ([H])", "bond_dissociation_enthalpy_ev": 4.296}
{"bond": "C-H", "radicals_formed": "CC1[CH]C(S)C(=O)CC1 + hydrogen atom ([H])", "bond_dissociation_enthalpy_ev": 4.251}
{"bond": "C-H", "radicals_formed": "C[C]1CCC(=O)C(S)C1 + hydrogen atom ([H])", "bond_dissociation_enthalpy_ev": 4.231}
{"bond": "C-H", "radicals_formed": "CC1C[CH]C(=O)C(S)C1 + hydrogen atom ([H])", "bond_dissociation_enthalpy_ev": 3.967}
{"bond": "C-C", "radicals_formed": "methyl radical ([CH3]) + O=C1CC[CH]CC1S", "bond_dissociation_enthalpy_ev": 3.883}
{"bond": "S-H", "radicals_formed": "CC1CCC(=O)C([S])C1 + hydrogen atom ([H])", "bond_dissociation_enthalpy_ev": 3.798}
{"bond": "C-H", "radicals_formed": "CC1CCC(=O)[C](S)C1 + hydrogen atom ([H])", "bond_dissociation_enthalpy_ev": 3.446}
{"bond": "C-S", "radicals_formed": "CC1C[CH]C(=O)CC1 + sulfanyl radical ([SH])", "bond_dissociation_enthalpy_ev": 2.858}

CCC1CCC(=O)CC1

{"bond": "C-H", "radicals_formed": "[CH2]CC1CCC(=O)CC1 + hydrogen atom ([H])", "bond_dissociation_enthalpy_ev": 4.377}
{"bond": "C-H", "radicals_formed": "C[CH]C1CCC(=O)CC1 + hydrogen atom ([H])", "bond_dissociation_enthalpy_ev": 4.282}
{"bond": "C-H", "radicals_formed": "CCC1[CH]CC(=O)CC1 + hydrogen atom ([H])", "bond_dissociation_enthalpy_ev": 4.273}
{"bond": "C-H", "radicals_formed": "CC[C]1CCC(=O)CC1 + hydrogen atom ([H])", "bond_dissociation_enthalpy_ev": 4.237}
{"bond": "C-H", "radicals_formed": "CCC1C[CH]C(=O)CC1 + hydrogen atom ([H])", "bond_dissociation_enthalpy_ev": 3.956}
{"bond": "C-C", "radicals_formed": "methyl radical ([CH3]) + [CH2]C1CCC(=O)CC1", "bond_dissociation_enthalpy_ev": 3.875}
{"bond": "C-C", "radicals_formed": "ethyl radical ([CH2]C) + O=C1CC[CH]CC1", "bond_dissociation_enthalpy_ev": 3.820}

COC1CCCCC1=O

{"bond": "C-H", "radicals_formed": "COC1[CH]CCCC1=O + hydrogen atom ([H])", "bond_dissociation_enthalpy_ev": 4.336}
{"bond": "C-H", "radicals_formed": "COC1C[CH]CCC1=O + hydrogen atom ([H])", "bond_dissociation_enthalpy_ev": 4.319}
{"bond": "C-H", "radicals_formed": "COC1CC[CH]CC1=O + hydrogen atom ([H])", "bond_dissociation_enthalpy_ev": 4.291}
{"bond": "C-H", "radicals_formed": "[CH2]OC1CCCCC1=O + hydrogen atom ([H])", "bond_dissociation_enthalpy_ev": 4.186}
{"bond": "C-H", "radicals_formed": "COC1CCC[CH]C1=O + hydrogen atom ([H])", "bond_dissociation_enthalpy_ev": 3.981}
{"bond": "C-H", "radicals_formed": "CO[C]1CCCCC1=O + hydrogen atom ([H])", "bond_dissociation_enthalpy_ev": 3.590}
{"bond": "C-O", "radicals_formed": "methyl radical ([CH3]) + [O]C1CCCCC1=O", "bond_dissociation_enthalpy_ev": 3.561}
{"bond": "C-O", "radicals_formed": "methoxy radical (C[O]) + O=C1[CH]CCCC1", "bond_dissociation_enthalpy_ev": 3.351}

CSC1CCC(=O)CC1

{"bond": "C-H", "radicals_formed": "CSC1[CH]CC(=O)CC1 + hydrogen atom ([H])", "bond_dissociation_enthalpy_ev": 4.218}
{"bond": "C-H", "radicals_formed": "[CH2]SC1CCC(=O)CC1 + hydrogen atom ([H])", "bond_dissociation_enthalpy_ev": 4.053}
{"bond": "C-H", "radicals_formed": "CS[C]1CCC(=O)CC1 + hydrogen atom ([H])", "bond_dissociation_enthalpy_ev": 4.017}
{"bond": "C-H", "radicals_formed": "CSC1C[CH]C(=O)CC1 + hydrogen atom ([H])", "bond_dissociation_enthalpy_ev": 3.972}
{"bond": "C-S", "radicals_formed": "methyl radical ([CH3]) + O=C1CCC([S])CC1", "bond_dissociation_enthalpy_ev": 3.198}
{"bond": "C-S", "radicals_formed": "C[S] + O=C1CC[CH]CC1", "bond_dissociation_enthalpy_ev": 3.141}

CSC1CCCCC1=O

{"bond": "C-H", "radicals_formed": "CSC1[CH]CCCC1=O + hydrogen atom ([H])", "bond_dissociation_enthalpy_ev": 4.321}
{"bond": "C-H", "radicals_formed": "CSC1C[CH]CCC1=O + hydrogen atom ([H])", "bond_dissociation_enthalpy_ev": 4.317}
{"bond": "C-H", "radicals_formed": "CSC1CC[CH]CC1=O + hydrogen atom ([H])", "bond_dissociation_enthalpy_ev": 4.278}
{"bond": "C-H", "radicals_formed": "[CH2]SC1CCCCC1=O + hydrogen atom ([H])", "bond_dissociation_enthalpy_ev": 4.092}
{"bond": "C-H", "radicals_formed": "CSC1CCC[CH]C1=O + hydrogen atom ([H])", "bond_dissociation_enthalpy_ev": 3.969}
{"bond": "C-H", "radicals_formed": "CS[C]1CCCCC1=O + hydrogen atom ([H])", "bond_dissociation_enthalpy_ev": 3.629}
{"bond": "C-S", "radicals_formed": "methyl radical ([CH3]) + O=C1CCCCC1[S]", "bond_dissociation_enthalpy_ev": 3.257}
{"bond": "C-S", "radicals_formed": "C[S] + O=C1[CH]CCCC1", "bond_dissociation_enthalpy_ev": 2.826}